# Calculated conformers (isolated molecules, atoms numbered as in the SMILES, hydrogens last, ±0.4 kJ/mol)

## CN(CO[C@H]1[C@H](C=O)CCC[C@H]1/C=N/O)c1ncon1

conformer: shape | energy above the lowest (kJ/mol)
- 1: C1-N2-C3-O4 59°; N2-C3-O4-C5 65°; C3-O4-C5-C6 77°; C5-C6-C7-O8 -135°; C11-C12-C13-N14 -131°; O4 on C5 axial; C7 on C6 axial; C13 on C12 equatorial | 0.00
- 2: C1-N2-C3-O4 -69°; N2-C3-O4-C5 -162°; C3-O4-C5-C6 86°; C5-C6-C7-O8 5°; C11-C12-C13-N14 -5°; O4 on C5 axial; C7 on C6 axial; C13 on C12 equatorial | 6.67
- 3: C1-N2-C3-O4 -73°; N2-C3-O4-C5 99°; C3-O4-C5-C6 89°; C5-C6-C7-O8 9°; C11-C12-C13-N14 -123°; O4 on C5 axial; C7 on C6 axial; C13 on C12 equatorial | 11.64
- 4: C1-N2-C3-O4 127°; N2-C3-O4-C5 -59°; C3-O4-C5-C6 166°; C5-C6-C7-O8 -125°; C11-C12-C13-N14 -115°; O4 on C5 equatorial; C7 on C6 equatorial; C13 on C12 axial | 19.48

## CN(CO[C@H]1[C@H](C=O)CCC[C@H]1/C=N\O)c1ncon1

- 1: C1-N2-C3-O4 -63°; N2-C3-O4-C5 -70°; C3-O4-C5-C6 166°; C5-C6-C7-O8 -30°; C11-C12-C13-N14 -76°; O4 on C5 equatorial; C7 on C6 equatorial; C13 on C12 axial | 0.00
- 2: C1-N2-C3-O4 -94°; N2-C3-O4-C5 63°; C3-O4-C5-C6 133°; C5-C6-C7-O8 -18°; C11-C12-C13-N14 -76°; O4 on C5 equatorial; C7 on C6 equatorial; C13 on C12 axial | 3.67
- 3: C1-N2-C3-O4 69°; N2-C3-O4-C5 -177°; C3-O4-C5-C6 139°; C5-C6-C7-O8 7°; C11-C12-C13-N14 -152°; O4 on C5 axial; C7 on C6 axial; C13 on C12 equatorial | 6.61
- 4: C1-N2-C3-O4 -86°; N2-C3-O4-C5 79°; C3-O4-C5-C6 90°; C5-C6-C7-O8 -134°; C11-C12-C13-N14 -156°; O4 on C5 axial; C7 on C6 axial; C13 on C12 equatorial | 7.54
- 5: C1-N2-C3-O4 -65°; N2-C3-O4-C5 155°; C3-O4-C5-C6 146°; C5-C6-C7-O8 -24°; C11-C12-C13-N14 -78°; O4 on C5 equatorial; C7 on C6 equatorial; C13 on C12 axial | 8.89